## Calculated geometry (gas phase, Å, at the energy minimum)

### O=CN(CCCl)CCc1ccccc1, C11H14ClNO

28
C11H14ClNO
C 1.47 0.08 -3.40
C 1.07 -1.03 1.08
C 0.54 1.12 -1.44
C 0.36 -0.76 -3.47
H -1.69 1.34 -0.01
H 0.92 -0.47 3.90
H 0.62 1.86 -0.65
C -0.65 -0.66 -2.52
C -0.57 0.28 -1.49
H -2.14 -0.67 1.43
N -0.09 -0.39 1.40
Cl -1.39 -0.66 4.27
H -1.51 -1.32 -2.58
O 2.14 -0.78 1.59
H 0.93 -1.81 0.32
C 0.08 0.22 3.78
H 0.87 1.30 2.14
H 0.29 -1.50 -4.26
C -1.33 -0.67 0.70
C -1.62 0.33 -0.42
H 2.26 -0.01 -4.14
H -0.90 1.33 2.23
H -2.60 0.09 -0.84
H 0.19 1.06 4.47
H 2.42 1.67 -2.33
H -1.25 -1.67 0.28
C 1.56 1.02 -2.39
C -0.02 0.70 2.35

Rotational constants (GHz): 1.382, 0.307, 0.280

### C=C[C@]1(N)C[C@H](Cl)[C@H]1Sc1nsnc1F, C8H9ClFN3S2

24
C8H9ClFN3S2
H -1.51 -1.74 0.07
H -1.23 0.64 -0.60
N -0.07 -0.13 -2.55
C -1.45 0.40 1.98
C -0.48 0.89 0.15
H 1.17 -2.63 1.28
H 1.73 -0.28 1.28
Cl -2.44 2.80 0.83
C 0.85 0.75 -2.21
F 2.82 1.79 -3.13
C -0.30 -0.28 1.17
S 0.27 -0.63 -4.08
H -0.38 2.30 1.82
S 0.95 1.59 -0.68
C -1.11 1.72 1.27
H 0.99 -0.73 2.67
N 1.62 0.27 -4.34
H -2.42 0.03 1.67
H -1.35 0.37 3.06
C -0.58 -1.64 0.62
C 0.23 -2.70 0.75
C 1.80 0.95 -3.25
N 0.94 -0.09 1.89
H -0.04 -3.65 0.32

Rotational constants (GHz): 0.612, 0.280, 0.243

### C=C[C@]1(N)C[C@@H](Cl)[C@H]1Sc1nsnc1F, C8H9ClFN3S2

24
C8H9ClFN3S2
C -0.17 -0.76 2.17
N -1.02 1.38 -1.57
C -0.39 3.52 -1.14
F 0.09 4.49 -0.40
H -1.79 -1.52 -1.01
H -0.85 -1.60 2.28
C -0.47 -0.02 0.85
C -1.06 -2.31 -0.99
H 0.85 -2.98 -0.48
N 1.67 -0.35 -0.68
H -1.47 -0.12 0.46
H 1.55 -2.18 1.86
C 1.20 -1.18 1.63
N -0.79 3.73 -2.36
H 1.96 -0.45 1.90
H 2.04 0.51 -0.30
C 0.68 -0.91 0.20
H -1.34 -3.25 -1.46
C -0.52 2.18 -0.66
H 1.26 -0.15 -1.59
Cl -0.21 0.15 3.69
S -1.31 2.28 -2.91
S -0.07 1.72 0.96
C 0.14 -2.16 -0.44

Rotational constants (GHz): 0.667, 0.313, 0.241

### C#CC[C@H]1CC[C@@H]1Oc1ccccc1, C13H14O

28
C13H14O
C 1.49 -0.60 -0.35
H -1.28 1.92 0.25
H -0.97 -1.11 0.39
C -1.88 -1.58 -2.57
H 4.63 0.50 1.62
C -1.59 0.94 -0.11
C 3.90 -0.38 -0.20
H -3.46 -0.19 -0.12
C 2.50 0.36 1.62
H -2.08 -2.55 -2.95
C 2.77 -0.77 -0.89
H 2.86 -1.22 -1.87
C 3.76 0.19 1.07
H -2.12 0.80 2.47
H 0.63 -0.93 -0.91
H -0.32 1.12 -1.84
C -2.98 0.60 0.47
H -2.68 -0.86 2.18
C -1.02 -0.12 0.86
H 4.88 -0.51 -0.63
H 2.37 0.80 2.60
C -1.36 0.86 -1.61
C -1.65 -0.47 -2.16
H -1.99 1.59 -2.11
O 0.18 0.17 1.55
H -3.68 1.42 0.61
C 1.36 -0.03 0.91
C -2.28 0.03 1.72

Rotational constants (GHz): 1.178, 0.473, 0.369

### CCO[C@]1(NC)N[C@H](Br)CCO1, C7H15BrN2O2

27
C7H15BrN2O2
H -0.48 -0.61 -2.29
H 1.53 0.72 -2.69
O 0.43 1.04 -0.43
H -0.40 1.37 1.45
C -3.27 -0.29 0.48
Br 0.31 -1.03 3.08
O -0.98 -0.71 0.10
C 1.72 1.00 1.59
H -3.44 -1.34 0.69
H 2.62 1.27 1.03
H 1.18 -2.00 0.27
H -2.37 -0.64 -1.44
N 1.29 -1.00 0.32
N 0.36 -0.83 -1.79
C 0.26 -0.35 -0.45
C -2.14 -0.13 -0.50
C 1.61 -0.51 1.60
H 2.43 -0.63 -1.99
H -3.04 0.21 1.42
H 2.51 -1.00 1.97
H 0.61 2.66 0.76
H -4.19 0.14 0.07
H -1.95 0.92 -0.72
H 1.81 1.38 2.61
C 1.53 -0.36 -2.53
H 1.55 -0.86 -3.50
C 0.52 1.58 0.89

Rotational constants (GHz): 0.912, 0.528, 0.418

### CO/C(C[Si](C)(C)C)=N/CS(C)(=O)=O, C8H19NO3SSi

33
C8H19NO3SSi
H -1.28 -0.98 1.54
C 1.48 1.86 2.18
H 1.44 -1.01 3.82
H 2.56 1.97 2.08
C -2.62 1.20 -1.99
H -2.90 0.99 -3.02
H -3.27 1.96 -1.56
H -2.62 0.30 -1.39
H 1.05 0.99 -2.52
H 1.43 -2.14 2.46
H -0.22 0.46 -3.64
Si 0.91 0.16 1.70
C 1.49 -0.14 -0.10
C 1.73 -1.14 2.78
H 2.82 -1.07 2.72
N -0.17 -0.68 -1.91
S -1.00 1.89 -1.97
H -1.44 0.76 1.25
O -0.93 2.96 -2.92
H 2.44 -0.68 -0.04
H -1.56 -2.64 -0.89
H -0.28 -3.23 -1.95
H -1.23 0.14 2.90
H 1.66 0.83 -0.57
H -0.50 -3.97 -0.33
C 0.52 -0.96 -0.87
H 1.22 2.08 3.22
C -0.56 -3.05 -0.91
C -0.94 0.00 1.85
O -0.64 2.14 -0.60
C 0.04 0.57 -2.59
O 0.37 -2.17 -0.29
H 1.00 2.61 1.55

Rotational constants (GHz): 0.745, 0.402, 0.313